Calculated positions (Å), molecules relaxed and distorted. Atoms in the order of the SMILES, hydrogens last

N=C(Br)CS

Relaxed:
atom x y z
N1 0.196 -1.780 0.513
C2 -0.232 -0.704 0.042
Br3 -1.446 -0.610 -1.469
C4 0.134 0.642 0.585
S5 1.229 1.573 -0.516
H6 -0.143 -2.602 0.022
H7 0.696 0.481 1.502
H8 -0.760 1.222 0.800
H9 0.324 1.778 -1.479

71.3 kJ/mol higher:
atom x y z
N1 0.196 -1.780 0.513
C2 -0.232 -0.704 0.042
Br3 -1.446 -0.610 -1.469
C4 0.134 0.642 0.585
S5 1.411 1.533 -0.324
H6 -0.143 -2.602 0.022
H7 0.696 0.481 1.502
H8 -0.760 1.222 0.800
H9 0.324 1.778 -1.479

C=C[C@@H](O/C=C/c1cccs1)c1ccc(C)cc1

Relaxed:
atom x y z
C1 -2.761 -0.217 -3.101
C2 -2.990 -0.255 -1.791
C3 -1.950 -0.063 -0.723
O4 -2.147 -1.147 0.190
C5 -1.601 -1.027 1.424
C6 -0.811 -0.047 1.883
C7 -0.297 -0.001 3.242
C8 0.622 0.892 3.732
C9 0.940 0.677 5.101
C10 0.256 -0.373 5.635
S11 -0.781 -1.104 4.480
C12 -0.540 -0.003 -1.250
C13 0.035 1.226 -1.559
C14 1.318 1.295 -2.089
C15 2.060 0.136 -2.315
C16 3.440 0.203 -2.907
C17 1.479 -1.091 -1.996
C18 0.193 -1.165 -1.474
H19 -1.768 -0.062 -3.500
H20 -3.571 -0.341 -3.804
H21 -3.992 -0.415 -1.413
H22 -2.170 0.869 -0.186
H23 -1.893 -1.864 2.044
H24 -0.486 0.758 1.238
H25 1.056 1.669 3.121
H26 1.642 1.276 5.660
H27 0.298 -0.758 6.639
H28 -0.524 2.138 -1.384
H29 1.752 2.259 -2.323
H30 3.400 0.108 -3.993
H31 3.921 1.151 -2.673
H32 4.067 -0.602 -2.527
H33 2.042 -2.002 -2.154
H34 -0.242 -2.122 -1.227

234.8 kJ/mol higher:
atom x y z
C1 -2.831 -0.227 -3.140
C2 -2.938 -0.244 -1.774
C3 -1.954 -0.090 -0.690
O4 -2.170 -1.183 0.246
C5 -1.604 -0.938 1.453
C6 -0.812 0.000 1.908
C7 -0.237 0.002 3.285
C8 0.618 0.854 3.803
C9 0.937 0.679 5.084
C10 0.281 -0.444 5.585
S11 -0.724 -1.107 4.491
C12 -0.498 -0.037 -1.242
C13 0.059 1.230 -1.650
C14 1.338 1.286 -2.049
C15 2.009 0.065 -2.348
C16 3.451 0.259 -2.868
C17 1.524 -1.058 -2.016
C18 0.222 -1.216 -1.470
H19 -1.816 -0.052 -3.522
H20 -3.524 -0.369 -3.787
H21 -3.971 -0.390 -1.402
H22 -2.204 0.815 -0.164
H23 -1.879 -1.896 2.080
H24 -0.425 0.759 1.185
H25 1.026 1.644 3.108
H26 1.607 1.289 5.651
H27 0.352 -0.742 6.643
H28 -0.495 2.160 -1.379
H29 1.681 2.217 -2.365
H30 3.481 0.070 -3.979
H31 3.974 1.171 -2.683
H32 4.079 -0.654 -2.462
H33 2.047 -1.999 -2.229
H34 -0.196 -2.129 -1.235